**Calculated heats of reaction (isolated molecules, 298.15 K, ±0.6 kcal/mol)**

reaction: type | reaction enthalpy (kcal/mol)
- C1CCC2SC2CC1 + ClCl -> ClC12CCCCCC1S2 + Cl: chlorination of a saturated carbon | -29.6
- N#CCC=NCC(=O)O + CN -> CNC(=O)CN=CCC#N + O: condensation of the acid with methylamine | -9.8
- COCc1cnco1 + ClCl -> COC(Cl)c1cnco1 + Cl: chlorination of a saturated carbon | -30.8
- C1CCOCSCC1 + ClCl -> ClC1CCCSCOC1 + Cl: chlorination of a saturated carbon | -31.9
- CCCOC(=O)CC#N + C -> C#N + CCCOC(=O)CC: exchange of groups with methane | 5.4
- C#CCC1OC1CC + ClCl -> C#CCC1OC1(Cl)CC + Cl: chlorination of a saturated carbon | -31.8